## Calculated isomers of C17H18O (gas phase, 298.15 K, from a machine-learned potential, ±0.8 kcal/mol)

{"isomer": "c1ccc(O[C@@H]2CC[C@H](c3ccccc3)C2)cc1", "enthalpy_above_the_lowest_of_these_kcal_per_mol": 0.0}
{"isomer": "Cc1ccc([C@@H]2CC[C@H]2Oc2ccccc2)cc1", "enthalpy_above_the_lowest_of_these_kcal_per_mol": 15.0}
{"isomer": "C1=C[C@@H](c2ccco2)[C@H](Cc2ccccc2)CC1", "enthalpy_above_the_lowest_of_these_kcal_per_mol": 15.7}
{"isomer": "c1ccc(C[C@@H]2CC[C@@H]2Oc2ccccc2)cc1", "enthalpy_above_the_lowest_of_these_kcal_per_mol": 17.5}
{"isomer": "COc1ccc([C@@H]2CC[C@H]2c2ccccc2)cc1", "enthalpy_above_the_lowest_of_these_kcal_per_mol": 20.4}
{"isomer": "C=C[C@@H](C[C@H](C=C)c1ccco1)c1ccccc1", "enthalpy_above_the_lowest_of_these_kcal_per_mol": 37.8}